Acidities of NCCOC(=O)C(N)F, calculated (gas phase, 298.15 K, from a machine-learned potential, ±0.5 kcal/mol)

ion formed	atom	deprotonation enthalpy (kcal/mol)
NCCOC(=O)[C-](N)F	C	372.2
[NH-]CCOC(=O)C(N)F	N	387.4